Computed positions (Å) and forces (kcal/mol/Å, ±0.2), distorted molecules. Atoms in the order of the SMILES, hydrogens last

CO[C@](O)(CC(C)=O)CC(=O)O:

Energy above the relaxed shape: 77.5 kcal/mol

atom x y z Fx Fy Fz
C1 -2.453 -0.046 -0.057 11.6 -39.0 -47.6
O2 -1.101 0.145 0.305 56.7 -23.0 -3.9
C3 -0.098 -0.609 -0.413 -46.9 -14.6 -41.6
O4 -0.536 -2.110 -0.528 30.7 92.1 -0.6
C5 1.249 -0.352 0.349 -83.1 20.4 -32.2
C6 1.015 -0.660 1.777 69.4 -169.7 9.1
C7 1.452 0.289 2.862 -119.7 -31.5 -19.3
O8 0.938 -2.010 2.010 -13.0 151.6 -13.3
C9 -0.160 -0.109 -2.001 110.8 14.5 126.5
C10 -0.201 1.334 -2.034 -42.9 -2.0 -47.0
O11 -1.187 1.955 -2.382 19.4 11.0 18.3
O12 1.017 1.838 -1.867 -11.5 88.2 9.2
H13 -2.663 -1.205 -0.086 0.5 55.6 2.4
H14 -2.598 0.436 -1.101 -8.6 -17.7 41.9
H15 -2.892 0.476 0.763 -29.3 3.3 0.7
H16 -0.146 -2.359 0.300 5.9 -26.8 24.3
H17 1.394 0.700 0.171 8.7 10.1 2.7
H18 1.953 -0.906 -0.208 27.1 -19.7 4.2
H19 2.359 0.713 2.605 47.2 11.3 1.5
H20 0.655 1.083 2.747 20.0 -9.5 17.8
H21 1.246 -0.393 3.696 21.3 25.5 14.7
H22 0.729 -0.430 -2.468 23.5 -13.1 -11.8
H23 -0.903 -0.654 -2.264 -118.6 -60.4 -56.7
H24 0.819 2.856 -1.901 20.6 -56.5 0.6

Bond to hydrogen, length, relaxed length, force on H away from its neighbour:
C1–H13 1.178 1.089 -54.8
C1–H14 1.159 1.090 -44.0
C1–H15 1.067 1.085 14.2
O4–H16 0.949 0.970 30.7
C5–H17 1.077 1.086 10.6
C5–H18 1.055 1.090 26.2
C7–H19 1.034 1.091 45.7
C7–H20 1.131 1.091 -22.6
C7–H21 1.097 1.086 -8.7
C9–H22 1.054 1.089 29.0
C9–H23 0.958 1.086 141.9
O12–H24 1.038 0.966 -59.4

NC1=C[C@H]1CCl:

Energy above the relaxed shape: 102.8 kcal/mol

atom x y z Fx Fy Fz
N1 -0.275 -1.098 -1.542 125.3 -111.8 -175.2
C2 0.332 -0.526 -0.621 154.0 52.2 128.6
C3 1.485 -0.439 0.179 -29.4 36.8 -19.3
C4 0.026 -0.075 0.681 62.9 -255.5 58.1
C5 -0.413 1.105 0.950 -127.0 214.0 112.7
Cl6 -2.297 1.169 0.570 4.5 -1.0 -7.0
H7 -1.020 -0.847 -2.045 -88.1 39.3 -32.3
H8 0.661 -1.209 -2.466 -86.6 -1.9 72.8
H9 2.586 -0.184 0.604 -70.0 -21.7 -37.8
H10 -0.376 -1.006 1.409 11.7 59.4 -35.0
H11 -0.071 1.905 0.322 10.4 10.0 0.6
H12 -0.609 1.444 2.107 32.3 -19.6 -66.1

Bond to hydrogen, length, relaxed length, force on H away from its neighbour:
N1–H7 0.933 1.005 98.3
N1–H8 1.320 1.005 -112.2
C3–H9 1.207 1.071 -81.7
C4–H10 1.248 1.089 -68.5
C5–H11 1.073 1.086 10.4
C5–H12 1.221 1.086 -73.2